# Proton affinities of C#CCC(N=O)c1ccc(OC)cc1 (computed, isolated molecules, 298.15 K, from a machine-learned potential, ±2 kJ/mol)

ion formed	atom	proton affinity (kJ/mol)
C#CCC(N=O)c1ccc([OH+]C)cc1	O	778